## Calculated electron affinities of radicals (gas phase, 298.15 K, machine-learned potential, ±0.02 eV)

radical,anion,electron affinity (eV)
[NH]CC1CNCOC1,[NH-]CC1CNCOC1,0.977
NCC1C[N]COC1,NCC1C[N-]COC1,1.311
[CH2]C(=O)OC1CC=CCC1,[CH2-]C(=O)OC1CC=CCC1,1.784
[NH]c1cc(C(F)(F)F)[nH]n1,[NH-]c1cc(C(F)(F)F)[nH]n1,1.808
N#C[C]1C=C1C(F)(F)F,N#C[C-]1C=C1C(F)(F)F,1.901
[CH2]C(=O)c1coc(C=C)n1,C=Cc1nc(C([CH2-])=O)co1,2.089
[CH2]S(=O)(=O)c1ccc(SC)cn1,[CH2-]S(=O)(=O)c1ccc(SC)cn1,2.441
COC(=O)c1c(C)cccc1[O],COC(=O)c1c(C)cccc1[O-],2.582
[CH2]C(=O)c1ccc(S(C)(=O)=O)[nH]1,[CH2-]C(=O)c1ccc(S(C)(=O)=O)[nH]1,2.593
[CH2]S(=O)(=O)c1ccc(C(C)=O)[nH]1,[CH2-]S(=O)(=O)c1ccc(C(C)=O)[nH]1,2.657
NC1=N[N]C(C(F)(F)F)=C1,Nc1cc(C(F)(F)F)[n-]n1,2.895
CN(C)c1ccc(OS([O])(=O)=O)o1,CN(C)c1ccc(OS(=O)(=O)[O-])o1,3.141
CC(=O)C1=CC=C(S(C)(=O)=O)[N]1,CC(=O)c1ccc(S(C)(=O)=O)[n-]1,3.704